Distorted molecules: computed positions (Å) and forces (kJ/mol/Å, ±0.9); atoms in the order of the SMILES, hydrogens last

## C=C(O)CC(N)=O

Energy above the relaxed shape: 59.9 kJ/mol

{"atoms": ["C", "C", "O", "C", "C", "N", "O", "H", "H", "H", "H", "H", "H", "H"],
 "positions": [[-1.431, -1.413, -1.08], [-0.321, -0.68, -0.98], [0.242, -0.099, -2.066], [0.353, -0.547, 0.417], [0.732, 0.967, 0.567], [0.366, 1.472, 1.765], [1.301, 1.644, -0.279], [-1.918, -1.54, -2.033], [-1.84, -1.899, -0.21], [0.831, 0.606, -1.752], [1.386, -1.002, 0.249], [-0.144, -0.937, 1.134], [0.534, 2.445, 1.944], [-0.157, 0.931, 2.424]],
 "forces": [[-7.9, 0.7, -23.1], [-38.7, -45.3, 112.3], [13.4, -6.5, 47.9], [544.0, 380.1, -742.0], [-62.9, -78.4, 81.0], [11.0, 28.1, -3.5], [-15.4, -55.0, 4.3], [-3.6, -3.4, -1.6], [-0.5, 0.0, -0.7], [3.0, 4.4, 1.9], [-120.2, 13.8, 61.1], [-320.3, -242.9, 454.5], [-1.0, 4.3, 6.1], [-1.1, 0.1, 1.7]]}

## C#CCCN(C)C(=O)COC

Energy above the relaxed shape: 201.3 kJ/mol

{"atoms": ["C", "C", "C", "C", "N", "C", "C", "O", "C", "O", "C", "H", "H", "H", "H", "H", "H", "H", "H", "H", "H", "H", "H", "H"],
 "positions": [[0.654, -1.275, -2.793], [0.636, -0.116, -2.348], [0.539, 1.266, -1.895], [1.334, 1.421, -0.595], [0.774, 0.576, 0.51], [1.54, -0.51, 0.889], [-0.508, 0.973, 1.025], [-1.075, 1.959, 0.594], [-0.975, 0.013, 1.997], [-1.229, -1.27, 1.556], [-2.076, -1.592, 0.569], [0.638, -2.322, -3.072], [0.926, 1.901, -2.681], [-0.553, 1.583, -1.712], [1.122, 2.525, -0.346], [2.31, 1.218, -0.627], [1.512, -1.252, 0.093], [1.168, -0.975, 1.824], [2.53, -0.13, 1.09], [-0.559, -0.017, 2.937], [-2.01, 0.507, 2.26], [-1.686, -0.939, -0.304], [-2.16, -2.557, 0.389], [-3.074, -1.044, 0.71]],
 "forces": [[-5.6, 199.4, 107.8], [-49.8, -299.3, -151.4], [-88.2, -44.2, 32.6], [-520.6, 247.0, 146.7], [-303.3, 392.6, -119.3], [37.7, -173.1, 128.2], [437.5, -32.2, -261.4], [-23.0, -14.9, 43.9], [-644.5, 85.0, 7.5], [268.4, -190.3, 302.4], [-139.1, 847.6, -228.8], [9.0, 77.1, 12.1], [18.8, 32.3, -2.6], [162.2, -60.0, -18.8], [72.3, -151.4, 15.4], [359.6, -64.6, -58.3], [43.8, -29.1, 11.9], [22.2, 24.1, -65.7], [62.5, -38.0, -4.5], [176.0, -23.2, 164.2], [119.2, -77.6, -26.4], [-67.7, -170.1, 8.1], [-12.0, -418.2, -61.1], [64.6, -118.8, 17.6]]}